## Calculated bond strengths of CSCNC(=O)NCN (gas phase, 298.15 K, ±2 kJ/mol)

bond: radicals formed | bond dissociation enthalpy (kJ/mol)
C-S: methyl radical ([CH3]) + NCNC(=O)NC[S] | 313.8
C-S: C[S] + [CH2]NC(=O)NCN | 286.2
C-N: [CH2]SC + [NH]C(=O)NCN | 353.3
C-N: CSC[NH] + NCN[C]=O | 397.1
C-N: CSCN[C]=O + [NH]CN | 398.1
C-N: CSCNC([NH])=O + [CH2]N | 368.2
C-N: [CH2]NC(=O)NCSC + amino radical ([NH2]) | 350.6
C-H: [CH2]SCNC(=O)NCN + hydrogen atom ([H]) | 395.0
C-H: CS[CH]NC(=O)NCN + hydrogen atom ([H]) | 386.6
N-H: CSC[N]C(=O)NCN + hydrogen atom ([H]) | 425.7
N-H: CSCNC(=O)[N]CN + hydrogen atom ([H]) | 432.3
C-H: CSCNC(=O)N[CH]N + hydrogen atom ([H]) | 389.7
N-H: CSCNC(=O)NC[NH] + hydrogen atom ([H]) | 430.5